**Calculated bonds broken and formed (isolated molecules, 298.15 K, bond dissociation enthalpies in kJ/mol, machine-learned potential, ±2 kJ/mol)**

CCc1cnccc1C#N + chlorine (ClCl) -> N#Cc1ccncc1CCCl + hydrogen chloride (Cl); broken C-H in CCc1cnccc1C#N 428, Cl-Cl in chlorine (ClCl) 242; formed C-Cl in N#Cc1ccncc1CCCl 357, H-Cl in hydrogen chloride (Cl) 431; ΔH 670 - 788 = -118 kJ/mol

CCc1cnccc1C(=O)O + bromine (BrBr) -> CC(Br)c1cnccc1C(=O)O + hydrogen bromide (Br); broken C-H in CCc1cnccc1C(=O)O 367, Br-Br in bromine (BrBr) 192; formed C-Br in CC(Br)c1cnccc1C(=O)O 239, H-Br in hydrogen bromide (Br) 365; ΔH 559 - 604 = -45 kJ/mol

CCc1cnccc1C(C)C + hydrogen chloride (Cl) -> CCc1cncc(Cl)c1C(C)C + hydrogen ([H][H]); broken C-H in CCc1cnccc1C(C)C 468, Cl-H in hydrogen chloride (Cl) 431; formed C-Cl in CCc1cncc(Cl)c1C(C)C 391, H-H in hydrogen ([H][H]) 435; ΔH 899 - 826 = 73 kJ/mol